Isomers of C9H11NO4S, computed (gas phase, 298.15 K, ±0.03 eV)

isomer	enthalpy above the lowest of these (eV)
C=Cc1cc(NC(C)=O)c(S(C)(=O)=O)o1	0.073
O=CCNS(=O)(=O)c1cccc(CO)c1	0.000